Distorted molecules, calculated forces (hartree/bohr, ±0.00018) and positions (bohr). Atoms in the order of the SMILES, hydrogens last

CC(=O)[C@H](c1ccccc1)P(C)C:

Energy above the relaxed shape: 0.1566 hartree

C1: force (-0.0640, 0.0270, -0.0014); at (-3.925, -3.566, 3.856)
C2: force (-0.0504, -0.0302, -0.0645); at (-3.239, -2.205, 1.415)
O3: force (0.0485, 0.0052, 0.0890); at (-4.604, -2.320, -0.629)
C4: force (0.0249, -0.0135, 0.0339); at (-0.696, -1.106, 1.436)
C5: force (-0.0410, 0.0267, -0.0956); at (-0.350, 1.303, 0.287)
C6: force (0.0385, 0.0633, 0.0121); at (1.098, 3.162, 1.297)
C7: force (-0.0031, -0.0508, 0.0996); at (1.608, 5.628, 0.063)
C8: force (0.1084, 0.1113, 0.0501); at (0.159, 6.203, -1.960)
C9: force (-0.1317, -0.2490, -0.0899); at (-1.259, 4.687, -2.995)
C10: force (0.0187, 0.0710, 0.0418); at (-1.523, 1.862, -2.171)
P11: force (-0.0007, -0.0334, -0.0383); at (1.623, -3.570, 0.421)
C12: force (-0.0777, 0.0240, -0.0648); at (4.659, -2.010, 0.497)
C13: force (-0.1004, 0.1054, 0.0446); at (1.261, -3.629, -3.129)
H14: force (0.0208, 0.0031, -0.0153); at (-4.651, -2.283, 5.396)
H15: force (0.0225, -0.0163, -0.0005); at (-5.821, -4.410, 3.487)
H16: force (0.0042, -0.0107, -0.0043); at (-2.451, -4.686, 4.680)
H17: force (-0.0027, 0.0037, -0.0055); at (-0.128, -1.009, 3.452)
H18: force (0.0015, 0.0070, -0.0126); at (1.859, 2.780, 3.205)
H19: force (-0.0027, -0.0153, -0.0223); at (2.551, 7.061, 1.302)
H20: force (0.0036, 0.0451, -0.0133); at (0.582, 7.821, -2.956)
H21: force (-0.0028, 0.0264, -0.0016); at (-2.106, 4.650, -4.851)
H22: force (0.0115, 0.0106, 0.0030); at (-2.844, 0.544, -3.081)
H23: force (0.0015, 0.0175, -0.0235); at (4.445, -0.133, -0.174)
H24: force (0.0324, 0.0158, 0.1354); at (4.888, -1.660, 2.245)
H25: force (0.0486, -0.0381, -0.0301); at (6.120, -2.921, -0.289)
H26: force (0.0220, -0.0120, 0.0003); at (-0.811, -3.980, -3.481)
H27: force (0.0135, -0.0335, 0.0147); at (1.333, -1.591, -3.965)
H28: force (0.0560, -0.0601, -0.0411); at (2.436, -4.836, -3.905)

NC(=O)C[C@H](Cc1ccccc1)C(=O)O:

Energy above the relaxed shape: 0.0204 hartree

N1: force (0.0068, 0.0061, 0.0070); at (5.268, 2.722, -3.332)
C2: force (0.0348, 0.0274, 0.0335); at (3.155, 3.095, -1.929)
O3: force (0.0093, -0.0072, -0.0162); at (3.122, 4.390, 0.021)
C4: force (-0.0668, -0.0374, -0.0478); at (0.894, 1.883, -2.763)
C5: force (0.0185, 0.0040, 0.0018); at (0.606, -0.985, -2.198)
C6: force (-0.0441, -0.0201, 0.0040); at (1.133, -1.559, 0.615)
C7: force (0.0195, 0.0161, 0.0089); at (-1.187, -0.703, 2.166)
C8: force (-0.0067, -0.0396, -0.0239); at (-1.140, 1.687, 3.399)
C9: force (-0.0458, 0.0024, 0.0282); at (-3.241, 2.409, 4.680)
C10: force (0.0237, 0.0069, -0.0083); at (-5.427, 0.869, 4.962)
C11: force (-0.0627, 0.0015, 0.0363); at (-5.335, -1.476, 3.771)
C12: force (0.0524, -0.0168, -0.0358); at (-3.318, -2.249, 2.458)
C13: force (-0.0078, -0.0165, 0.0208); at (2.224, -2.605, -3.930)
O14: force (0.0136, 0.0151, -0.0202); at (3.592, -1.931, -5.585)
O15: force (0.0079, -0.0056, -0.0097); at (1.993, -5.100, -3.405)
H16: force (-0.0020, 0.0014, 0.0023); at (5.303, 1.445, -4.745)
H17: force (-0.0070, -0.0031, -0.0034); at (6.904, 3.441, -2.644)
H18: force (0.0060, 0.0039, 0.0139); at (0.639, 2.011, -4.858)
H19: force (0.0104, 0.0031, 0.0027); at (-0.805, 2.756, -1.963)
H20: force (-0.0010, 0.0029, 0.0026); at (-1.323, -1.570, -2.644)
H21: force (0.0088, 0.0018, 0.0013); at (2.810, -0.634, 1.288)
H22: force (0.0081, 0.0124, -0.0013); at (1.213, -3.638, 0.858)
H23: force (0.0152, 0.0104, -0.0018); at (0.438, 2.892, 3.216)
H24: force (0.0049, 0.0112, 0.0022); at (-3.323, 4.176, 5.652)
H25: force (0.0106, -0.0031, -0.0085); at (-7.054, 1.474, 6.102)
H26: force (0.0114, 0.0066, -0.0051); at (-6.969, -2.748, 4.050)
H27: force (-0.0047, 0.0066, 0.0044); at (-3.226, -4.121, 1.572)
H28: force (-0.0132, 0.0095, 0.0120); at (3.145, -5.970, -4.588)